# Calculated bonds broken and formed (gas phase, 298.15 K, bond dissociation enthalpies in kcal/mol, ±0.5 kcal/mol)

CCOC(=O)C(O)C#N + Br (hydrogen bromide) → CCBr (bromoethane) + N#CC(O)C(=O)O; broken C-O in CCOC(=O)C(O)C#N 95.8, Br-H in Br (hydrogen bromide) 87.2; formed C-Br in CCBr (bromoethane) 70.9, O-H in N#CC(O)C(=O)O 114.2; ΔH 183.0 - 185.1 = -2.1 kcal/mol